Reaction energies (computed, gas phase, 298.15 K, ±0.7 kcal/mol)

reaction,type,reaction enthalpy (kcal/mol),Gibbs energy of reaction (kcal/mol)
O=CC(CCO)CC1CCC1 + ClCl ⇌ O=CC(CC(O)Cl)CC1CCC1 + Cl,chlorination of a saturated carbon,-34.3,-33.6
O=CC(CCO)CC1CCC1 ⇌ C=CC(C=O)CC1CCC1 + O,loss of water,9.2,-2.7
O=CC(CCO)CC1CCC1 + [H][H] ⇌ CCC(C)CC(C=O)CCO,opening of the four-membered ring with hydrogen,-33.2,-26.4
O=CC(CCO)CC1CCC1 + NO ⇌ OCCC(C=NO)CC1CCC1 + O,oxime formation,-12.8,-11.3
O=CC(CCO)CC1CCC1 + CO ⇌ COC(O)C(CCO)CC1CCC1,addition of methanol to the carbonyl group,-9.4,3.8
O=CC(CCO)CC1CCC1 ⇌ O=CCC(C=O)CC1CCC1 + [H][H],loss of hydrogen from the alcohol,16.7,7.5
O=CC(CCO)CC1CCC1 + OO ⇌ O=C(O)C(CCO)CC1CCC1 + O,oxidation of the C(=O)-H group with hydrogen peroxide,-88.3,-86.3
O=CC(CCO)CC1CCC1 + C ⇌ CC=O + OCCCCC1CCC1,exchange of groups with methane,4.6,1.5
O=C(O)c1ccc(C(F)(F)F)s1 + ClCl ⇌ O=C(O)c1sc(C(F)(F)F)cc1Cl + Cl,chlorination of the aromatic ring,-24.4,-23.8
O=C(O)c1ccc(C(F)(F)F)s1 ⇌ FC(F)(F)c1cccs1 + O=C=O,loss of carbon dioxide,-5.7,-16.3
O=C(O)c1ccc(C(F)(F)F)s1 + CO ⇌ COC(=O)c1ccc(C(F)(F)F)s1 + O,esterification with methanol,-5.5,-4.4
O=C(O)c1ccc(C(F)(F)F)s1 + CN ⇌ CNC(=O)c1ccc(C(F)(F)F)s1 + O,condensation of the acid with methylamine,-6.7,-6.2
O=C(O)c1ccc(C(F)(F)F)s1 + C ⇌ Cc1ccc(C(F)(F)F)s1 + O=CO,exchange of groups with methane,7.7,5.2
O=C(O)c1ccc(C(F)(F)F)s1 + O[N+](=O)[O-] ⇌ O=C(O)c1sc(C(F)(F)F)cc1[N+](=O)[O-] + O,nitration of the aromatic ring with nitric acid,-21.1,-18.9
O=C(O)c1ccc(C(F)(F)F)s1 + O[N+](=O)[O-] ⇌ O=C(O)c1cc([N+](=O)[O-])c(C(F)(F)F)s1 + O,nitration of the aromatic ring with nitric acid,-21.6,-19.8
O=C(O)c1ccc(C(F)(F)F)s1 + ClCl ⇌ O=C(O)c1cc(Cl)c(C(F)(F)F)s1 + Cl,chlorination of the aromatic ring,-25.2,-24.6